Effects of one substituent (computed, isolated molecules, 298.15 K, ±0.6 kcal/mol)

Bond dissociation enthalpy

| substituent | molecule | product | bond dissociation enthalpy (kcal/mol) |
| --- | --- | --- | --- |
| dimethylamino | CN(C)c1cccc(NC(=O)CCO)c1 | CN(C)c1cccc(NC(=O)[CH]CO)c1 + [H] | 95.5 |
| methylthio | CSc1cccc(NC(=O)CCO)c1 | CSc1cccc(NC(=O)[CH]CO)c1 + [H] | 95.6 |
| methoxy | COc1cccc(NC(=O)CCO)c1 | COc1cccc(NC(=O)[CH]CO)c1 + [H] | 95.6 |
| ethyl | CCc1cccc(NC(=O)CCO)c1 | CCc1cccc(NC(=O)[CH]CO)c1 + [H] | 95.6 |
| cyclopropyl | O=C(CCO)Nc1cccc(C2CC2)c1 | O=C([CH]CO)Nc1cccc(C2CC2)c1 + [H] | 95.6 |
| hydroxy | O=C(CCO)Nc1cccc(O)c1 | O=C([CH]CO)Nc1cccc(O)c1 + [H] | 95.6 |
| amino | Nc1cccc(NC(=O)CCO)c1 | Nc1cccc(NC(=O)[CH]CO)c1 + [H] | 95.6 |
| vinyl | C=Cc1cccc(NC(=O)CCO)c1 | C=Cc1cccc(NC(=O)[CH]CO)c1 + [H] | 95.6 |
| methyl | Cc1cccc(NC(=O)CCO)c1 | Cc1cccc(NC(=O)[CH]CO)c1 + [H] | 95.6 |
| H | O=C(CCO)Nc1ccccc1 | O=C([CH]CO)Nc1ccccc1 + [H] | 95.6 |
| acetamido | CC(=O)Nc1cccc(NC(=O)CCO)c1 | CC(=O)Nc1cccc(NC(=O)[CH]CO)c1 + [H] | 95.6 |
| hydroxymethyl | O=C(CCO)Nc1cccc(CO)c1 | O=C([CH]CO)Nc1cccc(CO)c1 + [H] | 95.7 |
| acetoxy | CC(=O)Oc1cccc(NC(=O)CCO)c1 | CC(=O)Oc1cccc(NC(=O)[CH]CO)c1 + [H] | 95.7 |
| ethynyl | C#Cc1cccc(NC(=O)CCO)c1 | C#Cc1cccc(NC(=O)[CH]CO)c1 + [H] | 95.7 |
| carbamoyl | NC(=O)c1cccc(NC(=O)CCO)c1 | NC(=O)c1cccc(NC(=O)[CH]CO)c1 + [H] | 95.7 |
| formyl | O=Cc1cccc(NC(=O)CCO)c1 | O=Cc1cccc(NC(=O)[CH]CO)c1 + [H] | 95.7 |
| methylsulfonyl | CS(=O)(=O)c1cccc(NC(=O)CCO)c1 | CS(=O)(=O)c1cccc(NC(=O)[CH]CO)c1 + [H] | 95.7 |
| bromo | O=C(CCO)Nc1cccc(Br)c1 | O=C([CH]CO)Nc1cccc(Br)c1 + [H] | 95.7 |
| fluoro | O=C(CCO)Nc1cccc(F)c1 | O=C([CH]CO)Nc1cccc(F)c1 + [H] | 95.7 |
| nitro | O=C(CCO)Nc1cccc([N+](=O)[O-])c1 | O=C([CH]CO)Nc1cccc([N+](=O)[O-])c1 + [H] | 95.9 |

| substituent | molecule | product | bond dissociation enthalpy (kcal/mol) |
| --- | --- | --- | --- |
| tert-butyl | CC(C)(C)CCCCC#N | [CH2]CC(C)(C)C + [CH2]CC#N | 90.2 |
| H | CCCCC#N | [CH2]C + [CH2]CC#N | 90.3 |
| carboxy | N#CCCCCC(=O)O | [CH2]CC#N + [CH2]CC(=O)O | 90.6 |
| chloro | N#CCCCCCl | [CH2]CC#N + [CH2]CCl | 90.8 |
| trifluoromethyl | N#CCCCCC(F)(F)F | [CH2]CC#N + [CH2]CC(F)(F)F | 90.9 |
| allyl | C=CCCCCCC#N | [CH2]CCC=C + [CH2]CC#N | 90.9 |
| methylsulfonyl | CS(=O)(=O)CCCCC#N | [CH2]CS(C)(=O)=O + [CH2]CC#N | 90.9 |
| methoxycarbonyl | COC(=O)CCCCC#N | [CH2]CC(=O)OC + [CH2]CC#N | 91.5 |
| 2-hydroxyethyl | N#CCCCCCCO | [CH2]CC#N + [CH2]CCCO | 91.5 |
| fluoro | N#CCCCCF | [CH2]CC#N + [CH2]CF | 91.8 |
| cyano | N#CCCCCC#N | [CH2]CC#N + [CH2]CC#N | 92.0 |
| carbamoyl | N#CCCCCC(N)=O | [CH2]CC#N + [CH2]CC(N)=O | 92.5 |

Hydrolysis of the C(=O)-O bond with O

| substituent | molecule | product | reaction enthalpy (kcal/mol) |
| --- | --- | --- | --- |
| phenoxy | CSC(COc1ccccc1)OC(C)=O | CC(=O)O + CSC(O)COc1ccccc1 | 0.8 |
| H | CSC(C)OC(C)=O | CC(=O)O + CSC(C)O | 1.4 |
| silyl | CSC(C[SiH3])OC(C)=O | CC(=O)O + CSC(O)C[SiH3] | 1.4 |
| 4-aminophenyl | CSC(Cc1ccc(N)cc1)OC(C)=O | CC(=O)O + CSC(O)Cc1ccc(N)cc1 | 1.7 |
| 4-fluorophenyl | CSC(Cc1ccc(F)cc1)OC(C)=O | CC(=O)O + CSC(O)Cc1ccc(F)cc1 | 1.7 |
| isopropyl | CSC(CC(C)C)OC(C)=O | CC(=O)O + CSC(O)CC(C)C | 2.3 |